Geometry, calculated (isolated molecules, Å, at the energy minimum):

**O=S(=O)(NC1CCCCC1)[C@@]12CC[C@@H]1C[C@H](Cl)N2, C12H21ClN2O2S**

Rotational constants (GHz): 0.868, 0.192, 0.179

39
O=S(=O)(NC1CCCCC1)[C@@]12CC[C@@H]1C[C@H](Cl)N2
C -1.11 -3.10 1.89
C 2.11 2.61 -2.61
H 1.63 -0.60 -0.41
C 0.89 1.73 -2.87
C -1.89 -2.43 3.01
H -1.69 -2.81 4.01
H 0.70 1.64 -3.94
C 2.62 1.30 -0.52
C -1.03 -2.03 0.80
H 1.95 3.61 -3.02
N 0.21 0.85 -0.05
H 2.97 2.19 -3.14
H 0.00 2.20 -2.44
H 1.92 -0.16 -2.77
O 1.18 -0.13 2.03
C -1.31 -0.70 1.52
H -3.46 -0.33 1.13
C 2.43 2.69 -1.12
N -1.57 -1.06 2.90
C -2.28 -1.79 -0.10
H 0.20 -0.28 -2.42
C 1.09 0.34 -2.27
H 1.62 3.21 -0.60
H -2.11 -0.41 3.44
S 0.00 0.51 1.53
H -3.07 -2.51 0.05
H -1.57 -4.02 1.56
H 2.81 1.35 0.55
H 3.32 3.29 -0.96
H -0.09 1.80 -0.24
H -2.38 0.44 -0.07
H -2.04 -1.72 -1.15
H -0.09 -2.08 0.25
H 3.49 0.83 -0.99
C -2.52 -0.42 0.59
C 1.41 0.40 -0.78
H -0.10 -3.31 2.26
Cl -3.71 -2.78 2.82
O -0.53 1.69 2.15

**O=S(=O)(NC1CCCCC1)[C@@]12CC[C@H]1C[C@@H](Cl)N2, C12H21ClN2O2S**

Rotational constants (GHz): 0.575, 0.255, 0.213

39
O=S(=O)(NC1CCCCC1)[C@@]12CC[C@H]1C[C@@H](Cl)N2
S 1.05 0.17 0.79
C 3.62 -1.55 -0.24
C -2.54 0.35 -0.83
H -2.66 2.37 1.05
H -3.15 1.19 -1.18
C -3.45 -0.65 -0.11
C 1.87 -0.04 -0.85
C -1.46 0.90 0.09
H -4.71 0.80 0.84
H -2.38 -0.33 2.46
C 2.11 1.39 -1.43
C -2.98 0.51 2.07
H -3.43 0.98 2.94
H 3.59 -0.31 -1.90
H 4.59 -1.99 -0.49
N -0.50 -0.18 0.39
Cl 1.75 -3.61 -0.07
C 3.49 1.36 -0.68
N 1.47 -1.29 -1.44
H -2.87 -1.54 0.17
H 4.34 1.83 -1.17
H 0.53 -1.58 -1.23
C -2.07 1.50 1.35
H -0.83 -0.93 0.98
H 2.87 -2.79 -1.90
C 2.48 -2.29 -1.02
H 2.25 1.34 -2.51
C -4.06 -0.03 1.14
O 1.46 -0.88 1.68
H -2.08 -0.11 -1.71
H 3.45 -1.61 0.82
H -1.28 1.86 2.01
H -4.68 -0.76 1.66
O 1.15 1.54 1.20
H 3.39 1.72 0.34
H -0.89 1.67 -0.44
C 3.37 -0.18 -0.84
H 1.42 2.18 -1.16
H -4.23 -1.00 -0.79

**C=C[C@@H](C[C@H](C=C)S(C)(=O)=O)c1ccc(Cl)cc1, C14H17ClO2S**

Rotational constants (GHz): 0.682, 0.145, 0.135

35
C=C[C@@H](C[C@H](C=C)S(C)(=O)=O)c1ccc(Cl)cc1
H 2.87 -1.30 -0.01
C 1.16 -1.16 2.96
H -0.59 1.31 -2.56
H -1.60 -3.40 -3.69
C -1.49 -0.02 -3.97
C -0.50 0.50 0.25
O -0.59 3.20 1.64
H -0.38 -2.86 -1.61
H 1.16 1.04 1.53
H 0.50 -1.37 -0.11
C 0.34 -0.43 -0.64
H 2.15 -0.75 2.80
C -0.80 0.27 -2.79
C -1.77 -1.34 -4.28
H -1.50 0.09 0.36
C -0.40 -0.74 -1.93
C 0.08 -0.56 2.45
H 3.79 0.10 -0.79
H 1.69 1.11 -1.48
H -0.91 -0.98 2.62
H -0.60 1.47 -0.23
H 0.07 1.36 4.55
C 0.13 0.68 1.63
O -2.07 1.55 2.76
S -0.76 2.02 2.44
H -1.80 0.77 -4.64
Cl -2.62 -1.71 -5.74
H 1.15 2.53 3.73
C 0.12 2.26 3.95
C 2.85 -0.37 -0.55
H -0.39 3.09 4.45
H 1.08 -2.06 3.54
C -0.69 -2.06 -2.27
C -1.37 -2.37 -3.44
C 1.69 0.17 -0.93

**COC(=O)N1C[C@@H]1Cl, C4H6ClNO2**

Rotational constants (GHz): 3.704, 0.972, 0.800

14
COC(=O)N1C[C@@H]1Cl
O 0.21 -0.29 1.27
C 0.12 -0.66 -0.00
O -0.39 -1.68 -0.40
H -1.38 -1.40 2.01
H -0.85 0.22 -2.29
H 0.21 -2.19 2.11
Cl 1.35 2.93 -0.95
C -0.32 -1.24 2.20
C 0.12 0.65 -2.08
H 0.80 0.77 -2.91
C 0.21 1.60 -0.94
H -0.17 -0.81 3.18
N 0.75 0.27 -0.83
H -0.67 1.84 -0.37